Bonds broken and formed, calculated (gas phase, 298.15 K, bond dissociation enthalpies in kJ/mol, machine-learned potential, ±2 kJ/mol)

CC(=O)CC(N)CF + OO (hydrogen peroxide) → NO (hydroxylamine) + CC(=O)CC(O)CF
Broken: N-C in CC(=O)CC(N)CF 370.2, O-O in OO (hydrogen peroxide) 209.5
Formed: N-O in NO (hydroxylamine) 265.9, C-O in CC(=O)CC(O)CF 408.0
ΔH = 579.7 - 673.9 = -94.2 kJ/mol